## Conformers of COC(=O)CC(=O)N(C)CCC(=O)O, calculated (isolated molecules, atoms numbered as in the SMILES, hydrogens last, ±0.1 kcal/mol)

conformer  shape                                                                                                                     relative energy (kcal/mol)
1          C1-O2-C3-O4 6°; O2-C3-C5-C6 77°; C3-C5-C6-O7 -103°; C5-C6-N8-C9 -12°; C6-N8-C10-C11 93°                                   0.00
2          C1-O2-C3-O4 5°; O2-C3-C5-C6 81°; C3-C5-C6-O7 6°; C5-C6-N8-C9 2°; C6-N8-C10-C11 -73°                                       0.24
3          C1-O2-C3-O4 -1°; O2-C3-C5-C6 -173°; C3-C5-C6-O7 104°; C5-C6-N8-C9 13°; C6-N8-C10-C11 -75°                                 0.40
4          C1-O2-C3-O4 4°; O2-C3-C5-C6 169°; C3-C5-C6-O7 82°; C5-C6-N8-C9 178°; C6-N8-C10-C11 104°; hydrogen bond O14-H···O4 2.16 Å  0.86
5          C1-O2-C3-O4 0°; O2-C3-C5-C6 -144°; C3-C5-C6-O7 101°; C5-C6-N8-C9 -9°; C6-N8-C10-C11 96°                                   0.94